Computed isomers (gas phase, 298.15 K, machine-learned potential, ±1 kJ/mol)

**C9H21NOSi**

| isomer | ΔH relative to the lowest isomer listed (kJ/mol) |
| --- | --- |
| COCCN(C)/C=C/[Si](C)(C)C | 0 |
| COCCN(C)/C=C\[Si](C)(C)C | 24 |

**C9H15N3O4S3**

| isomer | ΔH relative to the lowest isomer listed (kJ/mol) |
| --- | --- |
| O=S(=O)(Nc1nccs1)[C@H]1CCN[C@]1(O)SCCO | 0 |
| O=S(=O)(Nc1nccs1)[C@H]1CCN[C@@]1(O)SCCO | 17 |

**C14H17N**

| isomer | ΔH relative to the lowest isomer listed (kJ/mol) |
| --- | --- |
| CN(C)/C=C/C=C/C=C/c1ccccc1 | 0 |
| CN(C)/C=C/C=C\C=C\c1ccccc1 | 5 |
| CN(C)/C=C/C=C/C=C\c1ccccc1 | 10 |
| CN(C)/C=C/C=C\C=C/c1ccccc1 | 15 |

**C4H7NS**

| isomer | ΔH relative to the lowest isomer listed (kJ/mol) |
| --- | --- |
| C=C(S)/C=C/N | 0 |
| C=C(S)/C=C\N | 2 |